**Conformers of CC(C)c1nnc(C(=O)O)n1[Si](C)(C)C (computed, isolated molecules, atoms numbered as in the SMILES, hydrogens last, ±0.4 kJ/mol)**

conformer: shape, relative energy (kJ/mol)
- 1: C1-C2-C4-N5 24°; N6-C7-C8-O9 175°; C7-C8-O10-H23 1°; C7-N11-Si12-C13 71°; hydrogen bond O10-H···N6 2.03 Å, 0.0
- 2: C1-C2-C4-N5 21°; N6-C7-C8-O9 166°; C7-C8-O10-H23 178°; C7-N11-Si12-C13 -164°, 17.7